Computed positions (Å), relaxed molecules. Atoms in the order of the SMILES, hydrogens last

atom x y z
C1 0.137 -1.572 -1.689
C2 0.489 -0.448 -0.749
O3 1.600 -0.303 -0.283
N4 -0.537 0.416 -0.452
C5 -0.383 1.399 0.569
O6 -0.630 0.854 1.866
N7 0.610 0.802 2.606
O8 0.446 0.295 3.642
H9 -0.811 -1.417 -2.199
H10 0.935 -1.675 -2.419
H11 0.085 -2.495 -1.115
H12 -1.466 0.167 -0.737
H13 -1.108 2.193 0.417
H14 0.633 1.783 0.542

Bonds of each atom but hydrogen, with their lengths:
C1: C2 1.507, H9 1.088, H10 1.086, H11 1.088
C2: C1 1.507, O3 1.213, N4 1.374
O3: C2 1.213
N4: C2 1.374, C5 1.426, H12 1.003
C5: N4 1.426, O6 1.428, H13 1.086, H14 1.086
O6: C5 1.428, N7 1.445
N7: O6 1.445, O8 1.165
O8: N7 1.165

Double bonds: C2=O3, N7=O8

SMILES: CC(=O)NCON=O


atom x y z
N1 2.627 6.540 -0.221
C2 2.102 5.508 -0.218
C3 1.451 4.231 -0.216
C4 0.117 4.128 0.183
C5 -0.509 2.892 0.179
C6 0.176 1.740 -0.220
C7 -0.499 0.425 -0.224
C8 -1.831 0.310 -0.625
C9 -2.450 -0.934 -0.628
C10 -1.755 -2.068 -0.229
C11 -0.423 -1.977 0.180
C12 0.349 -3.161 0.625
C13 0.141 -4.503 -0.034
C14 -0.327 -4.285 1.371
C15 0.188 -0.725 0.173
C16 1.511 1.859 -0.615
C17 2.148 3.090 -0.616
H18 -0.416 5.012 0.500
H19 -1.535 2.813 0.509
H20 -2.371 1.185 -0.958
H21 -3.478 -1.020 -0.949
H22 -2.258 -3.026 -0.238
H23 1.363 -2.940 0.928
H24 -0.604 -4.550 -0.814
H25 1.010 -5.122 -0.192
H26 0.223 -4.755 2.171
H27 -1.389 -4.184 1.542
H28 1.214 -0.639 0.510
H29 2.049 0.982 -0.948
H30 3.178 3.176 -0.932

Bonds of each atom but hydrogen, with their lengths:
N1: C2 1.158
C2: N1 1.158, C3 1.433
C3: C2 1.433, C4 1.396, C17 1.396
C4: C3 1.396, C5 1.385, H18 1.080
C5: C4 1.385, C6 1.398, H19 1.081
C6: C5 1.398, C7 1.478, C16 1.397
C7: C6 1.478, C8 1.396, C15 1.397
C8: C7 1.396, C9 1.389, H20 1.081
C9: C8 1.389, C10 1.389, H21 1.080
C10: C9 1.389, C11 1.396, H22 1.082
C11: C10 1.396, C12 1.482, C15 1.393
C12: C11 1.482, C13 1.509, C14 1.509, H23 1.081
C13: C12 1.509, C14 1.497, H24 1.080, H25 1.079
C14: C12 1.509, C13 1.497, H26 1.079, H27 1.080
C15: C7 1.397, C11 1.393, H28 1.083
C16: C6 1.397, C17 1.386, H29 1.081
C17: C3 1.396, C16 1.386, H30 1.081

Triple bond: N1#C2
Aromatic bonds: C3:C4, C3:C17, C4:C5, C5:C6, C6:C16, C7:C8, C7:C15, C8:C9, C9:C10, C10:C11, C11:C15, C16:C17

SMILES: N#Cc1ccc(-c2cccc(C3CC3)c2)cc1